## Calculated reaction enthalpies from bond strengths (gas phase, 298.15 K, bond dissociation enthalpies in kJ/mol, machine-learned potential, ±2 kJ/mol)

CCC1CC(O)CO1 + ClCl (chlorine) → Cl (hydrogen chloride) + CCC1CC(O)(Cl)CO1: ΔH -136.9 kJ/mol
  broken: H-C in CCC1CC(O)CO1 402.8, Cl-Cl in ClCl (chlorine) 242.0
  formed: H-Cl in Cl (hydrogen chloride) 431.1, C-Cl in CCC1CC(O)(Cl)CO1 350.6

COC(=O)COC(=O)CN + [H][H] (hydrogen) → COC(=O)COC=O + CN (methylamine): ΔH -1.6 kJ/mol
  broken: C-C in COC(=O)COC(=O)CN 370.4, H-H in [H][H] (hydrogen) 435.4
  formed: C-H in COC(=O)COC=O 419.6, C-H in CN (methylamine) 387.8